Geometry and vibrations of CP(C)[C@@H]1C[C@@H](C(F)F)[C@H](NN)C[C@]23C[C@H]2CCCC[C@@]13C(F)F, C17H29F4N2P (calculated, isolated molecules, Å, at the energy minimum)

53
CP(C)[C@@H]1C[C@@H](C(F)F)[C@H](NN)C[C@]23C[C@H]2CCCC[C@@]13C(F)F
C -0.2330 -1.7420 -2.2333
F 1.1553 -1.6195 3.7424
C -1.9456 0.7544 -1.4375
H 0.6268 -2.3627 -2.4534
C 0.0430 -0.8924 -1.0010
C -2.2560 -0.6868 -3.5032
H -1.9403 1.9323 3.2388
C 1.4800 -1.1025 -0.5155
H -2.6496 0.0501 -0.9888
H 2.1023 -0.2785 -0.8649
H 3.5065 -3.5012 1.4818
H -2.9899 -1.2511 -2.9198
C 0.3734 1.5638 -1.4014
C 1.7703 -0.4858 3.2916
C -0.1902 -0.0462 1.8163
H -0.6080 -1.0529 1.7396
H -2.3264 3.6115 2.8391
H -1.3551 1.2638 -3.4706
C -2.2100 2.6095 2.4269
H 1.8535 -1.9891 -1.0314
H 3.1760 -3.1734 -0.0852
F 1.3864 0.5166 4.1371
C 1.7850 -1.3270 0.9645
N 3.6844 -2.8475 0.7318
C -0.9303 -1.4201 -3.5347
H -0.5220 -2.9718 -0.3889
H -3.0749 1.2562 -3.1546
H 1.8275 0.7401 1.5775
P -0.9438 2.6686 1.0978
H -0.1370 2.5060 -1.5897
F 1.4410 1.8495 -0.5899
C 0.5122 3.0746 2.1367
H 0.6419 2.4013 2.9818
C -0.8718 -2.0954 -0.9185
H 1.4182 3.0926 1.5358
H 3.7536 -0.8852 0.6471
C 1.3309 -0.1872 1.8710
H -0.5404 0.3398 2.7747
H -2.6408 -0.6446 -4.5239
F 0.9057 1.1310 -2.5776
H -1.0723 -2.3737 -4.0501
N 3.2197 -1.5730 1.1645
H -2.2482 1.7413 -1.0762
C -0.5565 0.5100 -0.7897
C -2.1455 0.7216 -2.9479
H 1.2748 -2.2308 1.3100
H 0.3456 4.0820 2.5200
H 2.8404 -0.6245 3.3937
C -0.8384 0.8219 0.7323
H -1.8985 0.5711 0.8384
H -0.2312 -0.8433 -4.1469
H -1.9297 -1.9052 -0.8069
H -3.1693 2.3041 2.0101

Harmonic vibrations (cm^-1): 41, 50, 64, 68, 82, 102, 116, 118, 136, 143, 165, 175, 190, 196, 202, 208, 212, 234, 244, 256, 261, 270, 286, 302, 314, 326, 343, 357, 373, 374, 386, 428, 451, 462, 501, 515, 520, 551, 562, 580, 621, 645, 665, 696, 708, 728, 741, 764, 809, 825, 836, 843, 859, 881, 882, 906, 917, 919, 931, 938, 953, 954, 972, 980, 1001, 1013, 1032, 1048, 1059, 1066, 1087, 1097, 1118, 1123, 1131, 1133, 1141, 1145, 1152, 1163, 1178, 1181, 1190, 1218, 1228, 1252, 1255, 1266, 1276, 1301, 1312, 1317, 1319, 1330, 1334, 1345, 1353, 1366, 1378, 1382, 1389, 1397, 1397, 1403, 1410, 1415, 1422, 1425, 1430, 1440, 1454, 1468, 1473, 1480, 1484, 1487, 1489, 1490, 1500, 1501, 1503, 1512, 1514, 1682, 3010, 3018, 3019, 3021, 3026, 3036, 3038, 3039, 3040, 3043, 3057, 3065, 3070, 3075, 3084, 3084, 3100, 3111, 3115, 3124, 3125, 3128, 3135, 3154, 3162, 3215, 3441, 3504, 3566
Zero-point energy: 286.2 kcal/mol
Entropy at 298.15 K (vibrations below 60 cm^-1 counted as 60): 681.3 J/(mol K)
Rotational constants (GHz): 0.285, 0.202, 0.148